Conformers of CN(C)[C@@H]1CCCN[C@H]([N+](=O)[O-])[C@@H](B(O)O)C1, computed (isolated molecules, atoms numbered as in the SMILES, hydrogens last, ±0.004 eV)

conformer: shape | energy above the lowest (eV)
1: C1-N2-C4-C5 -163°; N8-C9-N10-O11 -172°; C9-C13-B14-O15 -138°; C13-B14-O15-H34 9°; C13-B14-O16-H35 -180° | 0.000
2: C1-N2-C4-C5 -70°; N8-C9-N10-O11 -144°; C9-C13-B14-O15 42°; C13-B14-O15-H34 179°; C13-B14-O16-H35 10° | 0.040
3: C1-N2-C4-C5 70°; N8-C9-N10-O11 -150°; C9-C13-B14-O15 -145°; C13-B14-O15-H34 -178°; C13-B14-O16-H35 -179° | 0.124
4: C1-N2-C4-C5 -170°; N8-C9-N10-O11 71°; C9-C13-B14-O15 -156°; C13-B14-O15-H34 7°; C13-B14-O16-H35 -178° | 0.144
5: C1-N2-C4-C5 -75°; N8-C9-N10-O11 -78°; C9-C13-B14-O15 53°; C13-B14-O15-H34 -179°; C13-B14-O16-H35 10° | 0.271